## Bond strengths (calculated, gas phase, 298.15 K, machine-learned potential, ±0.5 kcal/mol)

### CC(C)CPOC(F)(F)F

| bond | radicals formed | bond dissociation enthalpy (kcal/mol) |
| --- | --- | --- |
| C-C | methyl radical ([CH3]) + C[CH]CPOC(F)(F)F | 87.0 |
| C-C | isopropyl radical (C[CH]C) + [CH2]POC(F)(F)F | 85.1 |
| C-P | [CH2]C(C)C + FC(F)(F)O[PH] | 73.2 |
| O-P | CC(C)C[PH] + [O]C(F)(F)F | 95.6 |
| C-O | CC(C)CP[O] + F[C](F)F | 75.8 |
| C-F | CC(C)CPO[C](F)F + fluorine atom ([F]) | 128.1 |
| C-H | [CH2]C(C)CPOC(F)(F)F + hydrogen atom ([H]) | 102.0 |
| C-H | C[C](C)CPOC(F)(F)F + hydrogen atom ([H]) | 94.9 |
| C-H | CC(C)[CH]POC(F)(F)F + hydrogen atom ([H]) | 96.6 |
| P-H | CC(C)C[P]OC(F)(F)F + hydrogen atom ([H]) | 78.2 |

### CC(C)PCF

| bond | radicals formed | bond dissociation enthalpy (kcal/mol) |
| --- | --- | --- |
| C-C | methyl radical ([CH3]) + C[CH]PCF | 85.4 |
| C-P | isopropyl radical (C[CH]C) + FC[PH] | 70.9 |
| C-P | CC(C)[PH] + [CH2]F | 71.8 |
| C-F | [CH2]PC(C)C + fluorine atom ([F]) | 105.3 |
| C-H | [CH2]C(C)PCF + hydrogen atom ([H]) | 100.0 |
| C-H | C[C](C)PCF + hydrogen atom ([H]) | 94.1 |
| P-H | CC(C)[P]CF + hydrogen atom ([H]) | 82.8 |
| C-H | CC(C)P[CH]F + hydrogen atom ([H]) | 96.2 |

### CC(C)PCc1ccccc1

| bond | radicals formed | bond dissociation enthalpy (kcal/mol) |
| --- | --- | --- |
| C-C | methyl radical ([CH3]) + C[CH]PCc1ccccc1 | 84.8 |
| C-P | isopropyl radical (C[CH]C) + [PH]Cc1ccccc1 | 70.5 |
| C-P | CC(C)[PH] + benzyl radical ([CH2]c1ccccc1) | 61.6 |
| C-C | [CH2]PC(C)C + phenyl radical ([c]1ccccc1) | 99.4 |
| C-H | [CH2]C(C)PCc1ccccc1 + hydrogen atom ([H]) | 100.0 |
| C-H | C[C](C)PCc1ccccc1 + hydrogen atom ([H]) | 93.2 |
| P-H | CC(C)[P]Cc1ccccc1 + hydrogen atom ([H]) | 81.4 |
| C-H | CC(C)P[CH]c1ccccc1 + hydrogen atom ([H]) | 87.5 |
| C-H | CC(C)PCc1[c]cccc1 + hydrogen atom ([H]) | 112.4 |
| C-H | CC(C)PCc1c[c]ccc1 + hydrogen atom ([H]) | 112.5 |
| C-H | CC(C)PCc1cc[c]cc1 + hydrogen atom ([H]) | 113.0 |

### CCPC

| bond | radicals formed | bond dissociation enthalpy (kcal/mol) |
| --- | --- | --- |
| C-C | methyl radical ([CH3]) + [CH2]PC | 84.3 |
| C-P | ethyl radical ([CH2]C) + C[PH] | 70.7 |
| C-P | CC[PH] + methyl radical ([CH3]) | 72.9 |
| C-H | [CH2]CPC + hydrogen atom ([H]) | 99.2 |
| C-H | C[CH]PC + hydrogen atom ([H]) | 95.2 |
| P-H | CC[P]C + hydrogen atom ([H]) | 80.2 |
| C-H | [CH2]PCC + hydrogen atom ([H]) | 97.0 |

### CN(C)CP

| bond | radicals formed | bond dissociation enthalpy (kcal/mol) |
| --- | --- | --- |
| C-N | methyl radical ([CH3]) + C[N]CP | 76.0 |
| C-N | C[N]C + [CH2]P | 73.5 |
| C-P | [CH2]N(C)C + [PH2] | 60.7 |
| C-H | [CH2]N(C)CP + hydrogen atom ([H]) | 91.3 |
| C-H | CN(C)[CH]P + hydrogen atom ([H]) | 86.7 |
| P-H | CN(C)C[PH] + hydrogen atom ([H]) | 81.0 |

### CN(C)CPc1ccccc1

| bond | radicals formed | bond dissociation enthalpy (kcal/mol) |
| --- | --- | --- |
| C-N | methyl radical ([CH3]) + C[N]CPc1ccccc1 | 76.6 |
| C-N | C[N]C + [CH2]Pc1ccccc1 | 73.7 |
| C-P | [CH2]N(C)C + [PH]c1ccccc1 | 58.1 |
| C-P | CN(C)C[PH] + phenyl radical ([c]1ccccc1) | 84.6 |
| C-H | [CH2]N(C)CPc1ccccc1 + hydrogen atom ([H]) | 92.7 |
| C-H | CN(C)[CH]Pc1ccccc1 + hydrogen atom ([H]) | 86.0 |
| P-H | CN(C)C[P]c1ccccc1 + hydrogen atom ([H]) | 77.6 |
| C-H | CN(C)CPc1[c]cccc1 + hydrogen atom ([H]) | 111.7 |
| C-H | CN(C)CPc1c[c]ccc1 + hydrogen atom ([H]) | 112.3 |
| C-H | CN(C)CPc1cc[c]cc1 + hydrogen atom ([H]) | 112.7 |